Conformers (computed, isolated molecules, atoms numbered as in the SMILES, hydrogens last, from a machine-learned potential, ±0.1 kcal/mol)

**NC/C=C/C=C/C=C\c1ccc([N+](=O)[O-])cc1**

conformer: shape | energy above the lowest (kcal/mol)
1: H18-N1-C2-C3 68°; N1-C2-C3-C4 -123°; C3-C4-C5-C6 -180°; C5-C6-C7-C8 177°; C7-C8-C9-C10 -40° | 0.00
2: H18-N1-C2-C3 173°; N1-C2-C3-C4 -5°; C3-C4-C5-C6 179°; C5-C6-C7-C8 177°; C7-C8-C9-C10 143° | 0.13
3: H18-N1-C2-C3 -63°; N1-C2-C3-C4 -116°; C3-C4-C5-C6 -180°; C5-C6-C7-C8 178°; C7-C8-C9-C10 -40° | 0.17
4: H18-N1-C2-C3 -180°; N1-C2-C3-C4 -125°; C3-C4-C5-C6 180°; C5-C6-C7-C8 -177°; C7-C8-C9-C10 -142° | 1.63
5: H18-N1-C2-C3 174°; N1-C2-C3-C4 -7°; C3-C4-C5-C6 180°; C5-C6-C7-C8 -38°; C7-C8-C9-C10 -44° | 3.92

**NC/C=C/C=C\C=C/c1ccc([N+](=O)[O-])cc1**

1: H18-N1-C2-C3 173°; N1-C2-C3-C4 -7°; C3-C4-C5-C6 180°; C5-C6-C7-C8 172°; C7-C8-C9-C10 -39° | 0.00
2: H18-N1-C2-C3 -175°; N1-C2-C3-C4 -125°; C3-C4-C5-C6 180°; C5-C6-C7-C8 173°; C7-C8-C9-C10 -38° | 0.06
3: H18-N1-C2-C3 -59°; N1-C2-C3-C4 0°; C3-C4-C5-C6 178°; C5-C6-C7-C8 173°; C7-C8-C9-C10 -38° | 0.14
4: H18-N1-C2-C3 -65°; N1-C2-C3-C4 -117°; C3-C4-C5-C6 -180°; C5-C6-C7-C8 -173°; C7-C8-C9-C10 -143° | 0.18
5: H18-N1-C2-C3 58°; N1-C2-C3-C4 2°; C3-C4-C5-C6 170°; C5-C6-C7-C8 -46°; C7-C8-C9-C10 -34° | 1.55

**C[Si](C)(C)OB(OC(=O)CC(F)F)c1nnns1**

1: C1-Si2-O5-B6 170°; Si2-O5-B6-O7 -171°; O5-B6-O7-C8 24°; B6-O7-C8-O9 34°; O7-C8-C10-C11 -159° | 0.00
2: C1-Si2-O5-B6 102°; Si2-O5-B6-O7 8°; O5-B6-O7-C8 -151°; B6-O7-C8-O9 43°; O7-C8-C10-C11 -165° | 0.22
3: C1-Si2-O5-B6 -56°; Si2-O5-B6-O7 176°; O5-B6-O7-C8 -18°; B6-O7-C8-O9 -40°; O7-C8-C10-C11 -111° | 0.61
4: C1-Si2-O5-B6 -143°; Si2-O5-B6-O7 -8°; O5-B6-O7-C8 -31°; B6-O7-C8-O9 -17°; O7-C8-C10-C11 165° | 1.49
5: C1-Si2-O5-B6 172°; Si2-O5-B6-O7 -171°; O5-B6-O7-C8 -8°; B6-O7-C8-O9 -64°; O7-C8-C10-C11 -74° | 1.50

**CC(=O)NC(NC(C)=O)c1ccccc1**

1: C1-C2-N4-C5 171°; C2-N4-C5-N6 -52°; N4-C5-N6-C7 -77°; C5-N6-C7-C8 170°; N4-C5-C10-C11 -166° | 0.00
2: C1-C2-N4-C5 173°; C2-N4-C5-N6 -90°; N4-C5-N6-C7 -47°; C5-N6-C7-C8 175°; N4-C5-C10-C11 55°; hydrogen bond N4-H···O9 2.28 Å | 1.30
3: C1-C2-N4-C5 -178°; C2-N4-C5-N6 -62°; N4-C5-N6-C7 169°; C5-N6-C7-C8 -165°; N4-C5-C10-C11 -110°; hydrogen bond N6-H···O3 2.30 Å | 2.47
4: C1-C2-N4-C5 177°; C2-N4-C5-N6 -114°; N4-C5-N6-C7 82°; C5-N6-C7-C8 17°; N4-C5-C10-C11 152° | 2.98
5: C1-C2-N4-C5 -176°; C2-N4-C5-N6 -128°; N4-C5-N6-C7 72°; C5-N6-C7-C8 -9°; N4-C5-C10-C11 -105° | 3.91

**OCc1cc(Cl)ccn1**

1: H10-O1-C2-C3 2°; O1-C2-C3-C4 179°; hydrogen bond O1-H···N9 1.98 Å | 0.00
2: H10-O1-C2-C3 180°; O1-C2-C3-C4 0° | 1.59

**CNC(=O)[C@H](N)C(C)(C)C**

1: C1-N2-C3-O4 -4°; N2-C3-C5-N6 21°; C3-C5-N6-H16 -178°; C3-C5-C7-C8 -66° | 0.00
2: C1-N2-C3-O4 -3°; N2-C3-C5-N6 22°; C3-C5-N6-H16 -177°; C3-C5-C7-C8 56° | 0.12
3: C1-N2-C3-O4 1°; N2-C3-C5-N6 -14°; C3-C5-N6-H16 -83°; C3-C5-C7-C8 53°; hydrogen bond N2-H···N6 2.08 Å | 1.04
4: C1-N2-C3-O4 0°; N2-C3-C5-N6 -130°; C3-C5-N6-H16 -47°; C3-C5-C7-C8 -54° | 1.90